**Computed bond lengths and angles (isolated molecules, atoms numbered as in the SMILES, hydrogens last)**

Cc1nnc2c(CC3(C)CCC3)cccc2n1:

bond	length (Å)
C1-C2	1.492
C2:N3	1.374
N3:N4	1.295
N4:C5	1.363
C5:C6	1.426
C6-C7	1.503
C7-C8	1.530
C8-C9	1.521
C8-C10	1.551
C10-C11	1.545
C11-C12	1.545
C6:C13	1.375
C13:C14	1.415
C14:C15	1.370
C15:C16	1.411
C16:N17	1.357
N17:C2	1.311
C16:C5	1.411
C12-C8	1.553

angle	value (degrees)
C1-C2-N3	114.7
C1-C2-N17	119.6
N3-C2-N17	125.7
C2-N3-N4	119.2
N3-N4-C5	119.3
N4-C5-C6	118.9
N4-C5-C16	120.0
C6-C5-C16	121.0
C5-C6-C7	121.3
C5-C6-C13	117.1
C7-C6-C13	121.6
C6-C7-C8	113.2
C7-C8-C9	112.2
C7-C8-C10	114.9

Cc1nnc2cc(Br)c(C#N)cc2c1CO:

bond	length (Å)
C1-C2	1.500
C2:N3	1.368
N3:N4	1.297
N4:C5	1.362
C5:C6	1.416
C6:C7	1.364
C7-Br8	1.877
C7:C9	1.426
C9-C10	1.434
C10#N11	1.158
C9:C12	1.375
C12:C13	1.416
C13:C14	1.411
C14-C15	1.500
C15-O16	1.423
C14:C2	1.380
C13:C5	1.408

angle	value (degrees)
C1-C2-N3	113.8
C1-C2-C14	123.7
N3-C2-C14	122.5
C2-N3-N4	121.3
N3-N4-C5	119.5
N4-C5-C6	116.7
N4-C5-C13	122.6
C6-C5-C13	120.8
C5-C6-C7	119.5
C6-C7-Br8	120.2
C6-C7-C9	120.5
Br8-C7-C9	119.4
C7-C9-C10	120.8
C7-C9-C12	120.4